# Acidities (calculated, gas phase, 298.15 K, from a machine-learned potential, ±1.9 kJ/mol)

## SC1CC(Cl)CN1

{"ion_formed": "[S-]C1CC(Cl)CN1", "atom": "S", "deprotonation_enthalpy_kj_per_mol": 1434}

## SC1CCC2CCSC12

{"ion_formed": "[S-]C1CCC2CCSC12", "atom": "S", "deprotonation_enthalpy_kj_per_mol": 1467}